# Conformers, computed (gas phase, atoms numbered as in the SMILES, hydrogens last, ±0.4 kJ/mol)

## NN[C@@H]1CCN[C@@H]2CCC[C@@](C#Cc3ncno3)(C(N)=O)[C@@H]12

conformer,shape,energy above the lowest (kJ/mol)
1,H23-N1-N2-C3 150°; N1-N2-C3-C4 58°; C10-C11-C19-N20 -145°; C11-C19-N20-H40 -17°; N2 on C3 equatorial; C8 on C7 equatorial; C11 on C22 equatorial; N6 on C7 equatorial; C12 on C11 equatorial; C19 on C11 axial; C3 on C22 equatorial,0.00
2,H23-N1-N2-C3 86°; N1-N2-C3-C4 55°; C10-C11-C19-N20 -144°; C11-C19-N20-H40 -173°; N2 on C3 equatorial; C8 on C7 equatorial; C11 on C22 equatorial; N6 on C7 equatorial; C12 on C11 equatorial; C19 on C11 axial; C3 on C22 equatorial,7.64
3,H23-N1-N2-C3 -128°; N1-N2-C3-C4 -140°; C10-C11-C19-N20 -161°; C11-C19-N20-H40 -6°; N2 on C3 equatorial; C8 on C7 equatorial; C11 on C22 equatorial; N6 on C7 equatorial; C12 on C11 equatorial; C19 on C11 axial; C3 on C22 equatorial,11.36
4,H23-N1-N2-C3 86°; N1-N2-C3-C4 -72°; C10-C11-C19-N20 -105°; C11-C19-N20-H40 -1°; N2 on C3 equatorial; C8 on C7 equatorial; C11 on C22 equatorial; N6 on C7 equatorial; C12 on C11 equatorial; C19 on C11 axial; C3 on C22 equatorial,15.07
5,H23-N1-N2-C3 155°; N1-N2-C3-C4 -71°; C10-C11-C19-N20 -115°; C11-C19-N20-H40 11°; N2 on C3 equatorial; C8 on C7 equatorial; C11 on C22 equatorial; N6 on C7 equatorial; C12 on C11 equatorial; C19 on C11 axial; C3 on C22 equatorial,17.54

## NN[C@@H]1CCN[C@@H]2CCC[C@@](C#Cc3ncno3)(C(N)=O)[C@H]12

conformer,shape,energy above the lowest (kJ/mol)
1,H23-N1-N2-C3 85°; N1-N2-C3-C4 -63°; C10-C11-C19-N20 -89°; C11-C19-N20-H40 -178°,0.00
2,H23-N1-N2-C3 -88°; N1-N2-C3-C4 -63°; C10-C11-C19-N20 -89°; C11-C19-N20-H40 -20°,3.34
3,H23-N1-N2-C3 -86°; N1-N2-C3-C4 -58°; C10-C11-C19-N20 -90°; C11-C19-N20-H40 -17°; hydrogen bond N2-H···O21 2.28 Å,15.00
4,H23-N1-N2-C3 72°; N1-N2-C3-C4 -172°; C10-C11-C19-N20 177°; C11-C19-N20-H40 -180°,16.38
5,H23-N1-N2-C3 -32°; N1-N2-C3-C4 -64°; C10-C11-C19-N20 -92°; C11-C19-N20-H40 -19°,19.64

## NN[C@@H]1CCN[C@@H]2CCC[C@](C#Cc3ncno3)(C(N)=O)[C@@H]12

conformer,shape,energy above the lowest (kJ/mol)
1,H23-N1-N2-C3 -153°; N1-N2-C3-C4 -60°; C10-C11-C19-N20 94°; C11-C19-N20-H40 177°,0.00
2,H23-N1-N2-C3 90°; N1-N2-C3-C4 -60°; C10-C11-C19-N20 93°; C11-C19-N20-H40 22°,3.26
3,H23-N1-N2-C3 -84°; N1-N2-C3-C4 -77°; C10-C11-C19-N20 177°; C11-C19-N20-H40 -176°,5.62
4,H23-N1-N2-C3 118°; N1-N2-C3-C4 53°; C10-C11-C19-N20 103°; C11-C19-N20-H40 22°; hydrogen bond N1-H···O21 2.17 Å,8.05
5,H23-N1-N2-C3 34°; N1-N2-C3-C4 -163°; C10-C11-C19-N20 122°; C11-C19-N20-H40 -6°,10.40